**Bond strengths of C#Cc1oc(NC(C)=O)cc1CN, calculated (gas phase, 298.15 K, machine-learned potential, ±2 kJ/mol)**

bond	radicals formed	bond dissociation enthalpy (kJ/mol)
C-C	[C]#C + CC(=O)Nc1cc(CN)[c]o1	623
C-H	C#Cc1oc(NC(C)=O)[c]c1CN + [H]	508
C-H	[C]#Cc1oc(NC(C)=O)cc1CN + [H]	494
C-N	C#Cc1o[c]cc1CN + CC([NH])=O	493
C-C	C#Cc1[c]cc(NC(C)=O)o1 + [CH2]N	435
N-H	C#Cc1oc(NC(C)=O)cc1C[NH] + [H]	422
C-H	C#Cc1oc(NC([CH2])=O)cc1CN + [H]	408
C-C	C#Cc1oc(N[C]=O)cc1CN + [CH3]	376
N-H	C#Cc1oc([N]C(C)=O)cc1CN + [H]	354
C-H	C#Cc1oc(NC(C)=O)cc1[CH]N + [H]	332
C-N	C#Cc1oc(NC(C)=O)cc1[CH2] + [NH2]	300
C-N	C#Cc1oc([NH])cc1CN + C[C]=O	294